# Computed reaction enthalpies from bond strengths (gas phase, 298.15 K, bond dissociation enthalpies in kJ/mol, from a machine-learned potential, ±1.9 kJ/mol)

CCCC=CC(N)=O + BrBr (bromine) -> NC(=O)C=CCCBr + CBr (bromomethane): ΔH -23 kJ/mol
  broken: C-C in CCCC=CC(N)=O 376, Br-Br in BrBr (bromine) 192
  formed: C-Br in NC(=O)C=CCCBr 297, C-Br in CBr (bromomethane) 294

NC(=O)CO[SiH3] + ClCl (chlorine) -> [SiH3]OCCl + NC(=O)Cl: ΔH -99 kJ/mol
  broken: C-C in NC(=O)CO[SiH3] 359, Cl-Cl in ClCl (chlorine) 242
  formed: C-Cl in [SiH3]OCCl 347, C-Cl in NC(=O)Cl 353

NC(=O)CCBr + N (ammonia) -> NBr + CCC(N)=O: ΔH 103 kJ/mol
  broken: Br-C in NC(=O)CCBr 297, N-H in N (ammonia) 449
  formed: Br-N in NBr 218, C-H in CCC(N)=O 425